**Bond dissociation enthalpies of C#CCCN=O (computed, isolated molecules, 298.15 K, from a machine-learned potential, ±0.018 eV)**

bond  radicals formed                    bond dissociation enthalpy (eV)
C-C   [C]#C + [CH2]CN=O                  5.360
C-C   C#C[CH2] + [CH2]N=O                2.125
C-N   C#CC[CH2] + [N]=O                  1.759
C-H   [C]#CCCN=O + [H] (hydrogen atom)   5.789
C-H   C#C[CH]CN=O + [H] (hydrogen atom)  3.882
C-H   C#CC[CH]N=O + [H] (hydrogen atom)  3.047